# Conformers of C#CCC[SiH2]N, computed (gas phase, atoms numbered as in the SMILES, hydrogens last, machine-learned potential, ±0.1 kcal/mol)

conformer	shape	energy above the lowest (kcal/mol)
1	C2-C3-C4-Si5 -65°; C3-C4-Si5-N6 76°; C4-Si5-N6-H14 -51°	0.00
2	C2-C3-C4-Si5 -179°; C3-C4-Si5-N6 60°; C4-Si5-N6-H14 -155°	0.38
3	C2-C3-C4-Si5 60°; C3-C4-Si5-N6 -77°; C4-Si5-N6-H14 50°	0.38
4	C2-C3-C4-Si5 -179°; C3-C4-Si5-N6 60°; C4-Si5-N6-H14 -88°	0.73
5	C2-C3-C4-Si5 -61°; C3-C4-Si5-N6 -167°; C4-Si5-N6-H14 -155°	0.89